# Proton affinities, calculated (isolated molecules, 298.15 K, machine-learned potential, ±2 kJ/mol)

## COC(=O)C(NC(=O)c1ccccc1)C(C)C

ion formed: atom | proton affinity (kJ/mol)
COC(=O)C(NC(=[OH+])c1ccccc1)C(C)C: O | 921

## OB(O)CBr

OB([OH2+])CBr: O | 744

## N#Cc1cccc(NCN)c1

N#Cc1cccc([NH2+]CN)c1: N | 891
N#Cc1cccc(NC[NH3+])c1: N | 889
[NH+]#Cc1cccc(NCN)c1: N | 841